**Bonds broken and formed (computed, gas phase, 298.15 K, bond dissociation enthalpies in kJ/mol, ±2 kJ/mol)**

CC(=O)NC1CNC1 + N (ammonia) -> CC(=O)NN + C1CNC1; broken N-C in CC(=O)NC1CNC1 409, N-H in N (ammonia) 449; formed N-N in CC(=O)NN 321, C-H in C1CNC1 423; ΔH 858 - 744 = 114 kJ/mol